# Effects of one substituent, calculated (gas phase, 298.15 K, ±0.02 eV)

## Bond dissociation enthalpy

substituent: molecule | product | bond dissociation enthalpy (eV)
vinyl: C=CCOC(=S)CC#N | C=CCO[C]=S + [CH2]C#N | 3.436
ethyl: CCCOC(=S)CC#N | CCCO[C]=S + [CH2]C#N | 3.451
fluoro: N#CCC(=S)OCF | [CH2]C#N + FCO[C]=S | 3.452
oxiranyl: N#CCC(=S)OCC1CO1 | [CH2]C#N + S=[C]OCC1CO1 | 3.455
tert-butyl: CC(C)(C)COC(=S)CC#N | CC(C)(C)CO[C]=S + [CH2]C#N | 3.456

## Deprotonation enthalpy

substituent: molecule | product | deprotonation enthalpy (eV)
trifluoromethyl: CN(CC(F)(F)F)C(=O)CBr | CN(CC(F)(F)F)C(=O)[CH-]Br | 15.549
methoxy: COCN(C)C(=O)CBr | COCN(C)C(=O)[CH-]Br | 15.629
amino: CN(CN)C(=O)CBr | CN(CN)C(=O)[CH-]Br | 15.730
methoxycarbonyl: COC(=O)CN(C)C(=O)CBr | COC(=O)CN(C)C(=O)[CH-]Br | 15.733
isopropyl: CC(C)CN(C)C(=O)CBr | CC(C)CN(C)C(=O)[CH-]Br | 15.846

## Proton affinity

substituent: molecule | product | proton affinity (eV)
formyl: O=CC(=O)CF | O=CC(=[OH+])CF | 7.579
hydroxymethyl: O=C(CO)CF | OCC(=[OH+])CF | 8.212
oxiranyl: O=C(CF)C1CO1 | [OH+]=C(CF)C1CO1 | 8.220
methoxymethyl: COCC(=O)CF | COCC(=[OH+])CF | 8.496
phenyl: O=C(CF)c1ccccc1 | [OH+]=C(CF)c1ccccc1 | 8.561